# Computed enthalpies of isomers (isolated molecules, 298.15 K)

## C7H8N2O3S (±0.01 eV)

{"isomer": "O=C[C@H]1OCC[C@@H]1Oc1cnns1", "relative_enthalpy_ev": 0.000}
{"isomer": "O=C[C@H]1OCC[C@H]1Oc1cnns1", "relative_enthalpy_ev": 0.092}

## C6H11ClO (±0.016 eV)

{"isomer": "CC[C@H](C=O)CCCl", "relative_enthalpy_ev": 0.000}
{"isomer": "C=C(C)C[C@H](Cl)CO", "relative_enthalpy_ev": 0.343}
{"isomer": "C=C(C)[C@H](Cl)CCO", "relative_enthalpy_ev": 0.390}
{"isomer": "C=CC[C@H](Cl)CCO", "relative_enthalpy_ev": 0.498}
{"isomer": "O[C@H](CCl)C1CCC1", "relative_enthalpy_ev": 0.603}
{"isomer": "C=CC[C@H](Cl)COC", "relative_enthalpy_ev": 0.943}

## C9H13NO2 (±0.01 eV)

{"isomer": "CC(=O)O[C@H]1CC[C@H](CC#N)C1", "relative_enthalpy_ev": 0.000}
{"isomer": "CC(=O)O[C@H]1CC[C@@H](CC#N)C1", "relative_enthalpy_ev": 0.013}

## C9H8ClNO (±0.02 eV)

{"isomer": "C=Cc1cccc(C(N)=O)c1Cl", "relative_enthalpy_ev": 0.000}
{"isomer": "OCc1ccc2c(Cl)c[nH]c2c1", "relative_enthalpy_ev": 0.123}
{"isomer": "NCc1cc2ccc(Cl)cc2o1", "relative_enthalpy_ev": 0.265}
{"isomer": "NCc1ccc2cc(Cl)oc2c1", "relative_enthalpy_ev": 0.488}

## C8H14N2O3 (±0.01 eV)

{"isomer": "CC(C)(C)CC(=O)O/N=C/C(N)=O", "relative_enthalpy_ev": 0.000}
{"isomer": "CC(C)(C)CC(=O)O/N=C\\C(N)=O", "relative_enthalpy_ev": 0.155}

## C8H13N3O2S2 (±0.03 eV)

{"isomer": "O=S(=O)(NC1CCCCC1)c1ncns1", "relative_enthalpy_ev": 0.000}
{"isomer": "O=S(=O)(NC1CCCCC1)c1cnsn1", "relative_enthalpy_ev": 0.083}
{"isomer": "O=S(=O)(N[C@H]1CCCCS1)c1ccn[nH]1", "relative_enthalpy_ev": 0.515}
{"isomer": "O=S(=O)(NC1CCCCC1)c1cnns1", "relative_enthalpy_ev": 0.878}

## C6H7ClO (±0.008 eV)

{"isomer": "C#CCC/C(O)=C/Cl", "relative_enthalpy_ev": 0.000}
{"isomer": "C#CCC/C(O)=C\\Cl", "relative_enthalpy_ev": 0.162}

## C6H6O (±0.014 eV)

{"isomer": "C=CC1=C[C@H]1C=O", "relative_enthalpy_ev": 0.000}
{"isomer": "C#CC[C@H]1CC1=O", "relative_enthalpy_ev": 0.406}
{"isomer": "C#CC=C=CCO", "relative_enthalpy_ev": 0.543}
{"isomer": "C#CCC=C=CO", "relative_enthalpy_ev": 0.577}